**Calculated conformers of O=C[C@H](/C=C/c1ccc(C(F)(F)F)cc1)CCO (gas phase, atoms numbered as in the SMILES, hydrogens last, machine-learned potential, ±0.004 eV)**

conformer,shape,ΔE (eV)
1,O1-C2-C3-C4 107°; C2-C3-C4-C5 104°; C4-C5-C6-C7 -14°; C8-C9-C10-F11 -98°; C2-C3-C16-C17 -80°,0.000
2,O1-C2-C3-C4 109°; C2-C3-C4-C5 106°; C4-C5-C6-C7 -15°; C8-C9-C10-F11 -98°; C2-C3-C16-C17 -68°,0.008
3,O1-C2-C3-C4 120°; C2-C3-C4-C5 106°; C4-C5-C6-C7 -6°; C8-C9-C10-F11 57°; C2-C3-C16-C17 -172°,0.039
4,O1-C2-C3-C4 -95°; C2-C3-C4-C5 -113°; C4-C5-C6-C7 -165°; C8-C9-C10-F11 -74°; C2-C3-C16-C17 -65°,0.050
5,O1-C2-C3-C4 -144°; C2-C3-C4-C5 -118°; C4-C5-C6-C7 -166°; C8-C9-C10-F11 -13°; C2-C3-C16-C17 -53°; hydrogen bond O18-H···O1 2.25 Å,0.051